Geometry and vibrations (calculated, isolated molecules, Å, at the energy minimum)

**COC[C@@H]1C(=O)NC(=O)[C@@H]1C(F)F, C7H9F2NO3**

22
C7H9F2NO3
C 0.1990 2.3566 1.4410
O 0.2436 1.2166 0.6068
C 0.1025 0.0227 1.3462
C 0.2725 -1.1349 0.3759
C 1.6978 -1.0703 -0.1628
O 2.7118 -1.2287 0.4661
N 1.6243 -0.7449 -1.5018
C 0.3360 -0.5663 -1.9763
O 0.0459 -0.1151 -3.0509
C -0.6000 -1.0872 -0.8907
C -1.8964 -0.3120 -0.8282
F -2.6570 -0.6246 -1.9000
F -2.5944 -0.7059 0.2777
H -0.7482 2.4046 1.9851
H 1.0216 2.3429 2.1599
H 0.2925 3.2284 0.8013
H 0.8823 -0.0497 2.1111
H -0.8753 -0.0165 1.8323
H 0.1454 -2.0645 0.9267
H 2.4370 -0.5127 -2.0496
H -0.8716 -2.1043 -1.1823
H -1.7695 0.7656 -0.7875

Vibrational wavenumbers, cm⁻¹: 37, 52, 69, 121, 122, 144, 155, 220, 262, 304, 311, 338, 397, 430, 531, 568, 602, 638, 642, 682, 721, 802, 831, 932, 943, 997, 1068, 1078, 1118, 1131, 1165, 1187, 1189, 1206, 1228, 1239, 1277, 1290, 1331, 1343, 1366, 1378, 1393, 1420, 1440, 1483, 1502, 1513, 1533, 1807, 1851, 3008, 3017, 3064, 3066, 3072, 3111, 3149, 3151, 3626
Zero-point energy: 105.3 kcal/mol
Entropy at 298.15 K (vibrations below 60 cm^-1 counted as 60): 465.4 J/(mol K)
Rotational constants (GHz): 0.954, 0.727, 0.547

**O/N=C(/C[C@@H](F)OCc1nnsn1)B(O)O, C5H8BFN4O4S**

24
C5H8BFN4O4S
O -1.9367 -1.7010 2.1726
N -1.9543 -0.4160 1.5930
C -1.8020 -0.4451 0.3191
C -1.8301 0.9200 -0.3157
C -0.5280 1.2699 -0.9972
F -0.6260 2.5670 -1.4838
O 0.4877 1.2021 -0.0693
C 1.7779 1.3906 -0.6311
C 2.7657 0.8452 0.3430
N 2.9146 -0.5103 0.4796
N 3.7887 -0.8023 1.3847
S 4.3907 0.6051 2.0222
N 3.5086 1.6113 1.1164
B -1.6214 -1.7398 -0.5817
O -1.5693 -3.0031 -0.1109
O -1.5306 -1.5103 -1.9217
H -2.0396 -1.5078 3.1061
H -2.6159 0.9651 -1.0698
H -2.0238 1.6724 0.4469
H -0.3111 0.6404 -1.8622
H 1.8586 0.8419 -1.5731
H 1.9742 2.4467 -0.8048
H -1.6469 -3.0113 0.8489
H -1.4312 -2.3305 -2.4113

Vibrational wavenumbers, cm⁻¹: 9, 22, 26, 40, 54, 80, 110, 148, 213, 238, 263, 282, 312, 323, 346, 373, 397, 424, 448, 528, 558, 582, 593, 616, 655, 689, 696, 700, 738, 781, 837, 873, 898, 947, 982, 1026, 1034, 1039, 1068, 1083, 1101, 1191, 1203, 1211, 1254, 1274, 1325, 1350, 1372, 1389, 1392, 1416, 1447, 1463, 1475, 1509, 1526, 1669, 3038, 3068, 3073, 3118, 3131, 3788, 3847, 3856
Zero-point energy: 103.7 kcal/mol
Entropy at 298.15 K (vibrations below 60 cm^-1 counted as 60): 537.0 J/(mol K)
Rotational constants (GHz): 0.636, 0.268, 0.225